# Computed geometry and vibrations of CS/C=C\[C@@H](O)c1cccs1, C8H10OS2 (gas phase, Å, at the energy minimum)

21
CS/C=C\[C@@H](O)c1cccs1 C8H10OS2
C 0.4735 1.2458 3.6604
S 0.6660 0.6822 1.9595
C -1.0170 0.4649 1.5370
C -1.4439 -0.3795 0.5942
C -0.5484 -1.2974 -0.1788
O -1.3294 -2.4412 -0.5007
C 0.0079 -0.6356 -1.4065
C 1.2624 -0.1197 -1.5785
C 1.4305 0.5111 -2.8423
C 0.2981 0.4558 -3.6020
S -0.9753 -0.3538 -2.7918
H -0.1529 2.1342 3.6960
H 1.4674 1.4987 4.0204
H 0.0526 0.4629 4.2848
H -1.7147 1.1172 2.0474
H -2.4933 -0.4058 0.3291
H 0.3035 -1.5685 0.4557
H -0.8119 -2.9942 -1.0909
H 2.0296 -0.1836 -0.8207
H 2.3474 0.9732 -3.1730
H 0.1479 0.8331 -4.5991

Frequencies (harmonic, cm-1): 23, 42, 50, 106, 135, 164, 171, 215, 277, 322, 358, 428, 457, 533, 581, 601, 660, 677, 712, 739, 745, 772, 787, 846, 875, 916, 945, 977, 996, 1040, 1060, 1078, 1098, 1182, 1198, 1246, 1282, 1334, 1338, 1361, 1402, 1415, 1478, 1480, 1492, 1575, 1657, 3005, 3051, 3142, 3153, 3162, 3186, 3208, 3224, 3254, 3829
Zero-point energy: 4.404 eV
Entropy at 298.15 K (vibrations below 60 cm^-1 counted as 60): 459.8 J/(mol K)
Rotational constants (GHz): 1.490, 0.490, 0.412